Computed heats of reaction (isolated molecules, 298.15 K, ±2 kJ/mol):

reaction	type	reaction enthalpy (kJ/mol)	Gibbs energy of reaction (kJ/mol)
CN=NCCO + C (methane) → CCO (ethanol) + CN=NC	exchange of groups with methane	20.0	10.5
CN=NCCl + ClCl (chlorine) → ClCN=NCCl + Cl (hydrogen chloride)	chlorination of a saturated carbon	-107.1	-104.8
CN=NCF + ClCl (chlorine) → FCN=NCCl + Cl (hydrogen chloride)	chlorination of a saturated carbon	-107.3	-105.5
CN=NCNC(C)=O + C (methane) → CC (ethane) + CN=NCNC=O	exchange of groups with methane	44.0	41.9
CN=NCOC + ClCl (chlorine) → CN=NC(Cl)OC + Cl (hydrogen chloride)	chlorination of a saturated carbon	-135.8	-133.2